**Reaction enthalpies from bond strengths, calculated (isolated molecules, 298.15 K, bond dissociation enthalpies in kcal/mol, ±0.6 kcal/mol)**

CC#CCc1cccc(C(F)(F)F)c1 + F -> CC#CF + Cc1cccc(C(F)(F)F)c1: ΔH 28.8 kcal/mol
  broken: C-C in CC#CCc1cccc(C(F)(F)F)c1 111.0, F-H in F 136.3
  formed: C-F in CC#CF 128.6, C-H in Cc1cccc(C(F)(F)F)c1 89.9